Calculated vibrations (isolated molecules, harmonic)

COCc1cc(C(=O)OC)n[nH]1, C7H10N2O3:

Vibrational wavenumbers, cm⁻¹: 36, 46, 89, 111, 120, 156, 163, 206, 239, 295, 316, 348, 404, 499, 527, 593, 649, 695, 751, 796, 824, 846, 946, 974, 1022, 1025, 1048, 1128, 1145, 1185, 1187, 1196, 1220, 1227, 1267, 1295, 1338, 1382, 1445, 1466, 1475, 1489, 1497, 1500, 1504, 1508, 1516, 1522, 1614, 1777, 3008, 3024, 3064, 3070, 3096, 3145, 3150, 3181, 3278, 3661
Zero-point energy: 4.791 eV
Entropy at 298.15 K (vibrations below 60 cm^-1 counted as 60): 457.4 J/(mol K)
Rotational constants (GHz): 2.970, 0.406, 0.387

NC[C@H](CC=O)Cc1ccc([N+](=O)[O-])cc1, C11H14N2O3:

Vibrational wavenumbers, cm⁻¹: 23, 35, 47, 58, 60, 92, 144, 150, 174, 225, 246, 284, 300, 328, 357, 404, 418, 428, 471, 526, 540, 641, 656, 666, 708, 746, 768, 817, 843, 850, 854, 871, 878, 934, 956, 984, 992, 996, 1035, 1051, 1073, 1109, 1128, 1132, 1136, 1190, 1198, 1207, 1234, 1259, 1306, 1321, 1334, 1338, 1352, 1385, 1386, 1408, 1420, 1433, 1448, 1458, 1493, 1519, 1535, 1584, 1650, 1655, 1659, 1774, 2946, 2985, 3015, 3027, 3037, 3054, 3074, 3078, 3184, 3186, 3234, 3235, 3502, 3594
Zero-point energy: 6.623 eV
Entropy at 298.15 K (vibrations below 60 cm^-1 counted as 60): 530.5 J/(mol K)
Rotational constants (GHz): 1.221, 0.225, 0.214

C/N=C(\CN(C)C)c1ccccc1, C11H16N2:

Vibrational wavenumbers, cm⁻¹: 22, 59, 87, 91, 112, 165, 197, 264, 266, 277, 305, 340, 378, 408, 412, 424, 452, 513, 616, 628, 659, 702, 763, 787, 859, 880, 942, 960, 994, 1010, 1018, 1036, 1053, 1061, 1072, 1090, 1103, 1110, 1124, 1159, 1173, 1178, 1201, 1211, 1295, 1308, 1327, 1336, 1354, 1394, 1433, 1444, 1470, 1480, 1490, 1492, 1502, 1505, 1511, 1519, 1527, 1531, 1625, 1648, 1689, 2934, 2939, 2978, 3021, 3061, 3072, 3080, 3088, 3121, 3126, 3128, 3179, 3189, 3202, 3216, 3218
Zero-point energy: 6.856 eV
Entropy at 298.15 K (vibrations below 60 cm^-1 counted as 60): 474.7 J/(mol K)
Rotational constants (GHz): 1.204, 0.560, 0.418

N#Cc1cccc2c(/C=N/O)cnnc12, C10H6N4O:

Vibrational wavenumbers, cm⁻¹: 41, 94, 119, 144, 154, 181, 193, 299, 321, 343, 398, 422, 430, 455, 472, 534, 549, 578, 616, 616, 687, 712, 790, 824, 846, 892, 925, 952, 970, 971, 1005, 1014, 1069, 1116, 1168, 1189, 1224, 1264, 1284, 1297, 1314, 1405, 1448, 1451, 1464, 1543, 1575, 1618, 1646, 1674, 2285, 3123, 3193, 3200, 3215, 3245, 3835
Zero-point energy: 3.992 eV
Entropy at 298.15 K (vibrations below 60 cm^-1 counted as 60): 451.3 J/(mol K)
Rotational constants (GHz): 1.294, 0.402, 0.307

CC(=O)NCCl, C3H6ClNO:

Vibrational wavenumbers, cm⁻¹: 84, 95, 171, 302, 370, 479, 544, 589, 649, 682, 812, 946, 1044, 1062, 1172, 1264, 1309, 1359, 1415, 1478, 1494, 1498, 1512, 1781, 3052, 3124, 3128, 3179, 3198, 3608
Zero-point energy: 2.566 eV
Entropy at 298.15 K (vibrations below 60 cm^-1 counted as 60): 346.9 J/(mol K)
Rotational constants (GHz): 5.736, 1.556, 1.452

CP(C)(=O)[C@H]1CCC[C@@H](Cl)C1, C8H16ClOP:

Vibrational wavenumbers, cm⁻¹: 33, 84, 114, 143, 175, 188, 208, 223, 251, 261, 291, 298, 344, 385, 401, 438, 484, 492, 702, 741, 742, 774, 835, 852, 864, 869, 884, 921, 934, 948, 958, 997, 1056, 1093, 1111, 1138, 1157, 1185, 1244, 1251, 1262, 1298, 1306, 1320, 1328, 1335, 1351, 1374, 1383, 1388, 1392, 1454, 1465, 1465, 1480, 1490, 1493, 1496, 1511, 3002, 3023, 3037, 3043, 3044, 3045, 3047, 3068, 3084, 3089, 3102, 3107, 3133, 3137, 3147, 3147
Zero-point energy: 6.318 eV
Entropy at 298.15 K (vibrations below 60 cm^-1 counted as 60): 464.1 J/(mol K)
Rotational constants (GHz): 1.414, 0.469, 0.394